**Bond strengths of CS(=O)(=O)c1cscc1C(N)=O, computed (gas phase, 298.15 K, machine-learned potential, ±0.5 kcal/mol)**

| bond | radicals formed | bond dissociation enthalpy (kcal/mol) |
| --- | --- | --- |
| C-H | CS(=O)(=O)c1cs[c]c1C(N)=O + hydrogen atom ([H]) | 120.0 |
| C-H | CS(=O)(=O)c1[c]scc1C(N)=O + hydrogen atom ([H]) | 119.9 |
| N-H | CS(=O)(=O)c1cscc1C([NH])=O + hydrogen atom ([H]) | 113.6 |
| C-C | CS(=O)(=O)c1[c]csc1 + N[C]=O | 106.6 |
| C-H | [CH2]S(=O)(=O)c1cscc1C(N)=O + hydrogen atom ([H]) | 104.6 |
| C-N | CS(=O)(=O)c1cscc1[C]=O + amino radical ([NH2]) | 102.5 |
| C-S | C[S](=O)=O + NC(=O)c1[c]csc1 | 85.5 |
| C-S | methyl radical ([CH3]) + NC(=O)c1cscc1[S](=O)=O | 74.7 |